# Bond dissociation enthalpy by substituent (computed, gas phase, 298.15 K, ±0.5 kcal/mol)

substituent: molecule | product | bond dissociation enthalpy (kcal/mol)
methylthio: CSCC(=O)c1cccs1 | CS[CH]C(=O)c1cccs1 + [H] | 84.2
4-(trifluoromethyl)phenyl: O=C(Cc1ccc(C(F)(F)F)cc1)c1cccs1 | O=C([CH]c1ccc(C(F)(F)F)cc1)c1cccs1 + [H] | 84.4
chloro: O=C(CCl)c1cccs1 | O=C([CH]Cl)c1cccs1 + [H] | 90.2
carboxy: O=C(O)CC(=O)c1cccs1 | O=C(O)[CH]C(=O)c1cccs1 + [H] | 91.2
cyanomethyl: N#CCCC(=O)c1cccs1 | N#CC[CH]C(=O)c1cccs1 + [H] | 94.2